Reaction thermochemistry, calculated (gas phase, 298.15 K, from a machine-learned potential, ±5 kJ/mol)

reaction	type	ΔH (kJ/mol)
C[Si](C)(C)C1OCCC(N=Cc2nnc3ccncc3n2)S1 + chlorine (ClCl) → C[Si](C)(C)C1(Cl)OCCC(N=Cc2nnc3ccncc3n2)S1 + hydrogen chloride (Cl)	chlorination of a saturated carbon	-132